Distorted molecules: computed positions (Å) and forces (kcal/mol/Å, ±0.2); atoms in the order of the SMILES, hydrogens last

# FC(F)(F)O/C=C\C=N\c1ccccc1

Energy above the relaxed shape: 8.6 kcal/mol

atom x y z Fx Fy Fz
F1 2.506 -1.785 4.262 0.2 -0.7 0.6
C2 2.198 -0.532 3.930 -0.5 1.2 -3.1
F3 1.634 0.028 5.000 -0.1 -0.1 0.4
F4 3.304 0.117 3.641 1.0 0.3 0.5
O5 1.392 -0.481 2.847 14.0 2.3 11.5
C6 0.175 -1.123 2.975 50.6 10.2 35.2
C7 -0.595 -1.076 1.947 -138.9 -64.6 -7.2
C8 -0.440 -0.484 0.681 27.1 24.5 -27.1
N9 -1.316 -0.545 -0.247 -2.5 -3.5 5.5
C10 -1.004 0.105 -1.465 -0.1 0.3 1.0
C11 -1.360 1.439 -1.655 0.4 -0.4 -0.5
C12 -1.081 2.061 -2.867 -0.4 0.4 0.4
C13 -0.459 1.360 -3.894 -0.1 -0.3 0.5
C14 -0.116 0.026 -3.702 0.3 -0.4 -0.3
C15 -0.391 -0.605 -2.494 0.1 -0.3 -0.4
H16 -0.009 -1.603 3.924 -3.4 -0.5 -2.6
H17 -1.630 -1.639 2.091 51.8 28.2 -7.7
H18 0.506 0.043 0.547 0.7 3.1 -6.8
H19 -1.852 1.975 -0.857 -0.1 0.1 0.3
H20 -1.353 3.098 -3.007 0.1 -0.3 0.0
H21 -0.246 1.847 -4.834 0.1 0.1 -0.4
H22 0.369 -0.528 -4.494 -0.3 0.2 0.3
H23 -0.136 -1.645 -2.341 0.0 0.2 0.0

Bond to hydrogen, length, relaxed length, force on H away from its neighbour:
C6–H16 1.079 1.079 -1.5
C7–H17 1.187 1.079 -59.5
C8–H18 1.091 1.091 2.9
C11–H19 1.080 1.080 0.3
C12–H20 1.081 1.081 -0.3
C13–H21 1.080 1.080 0.4
C14–H22 1.081 1.081 -0.5
C15–H23 1.082 1.082 -0.2

# C/N=C(\Cl)CF

Energy above the relaxed shape: 50.6 kcal/mol

atom x y z Fx Fy Fz
C1 0.968 0.702 1.512 -181.6 -118.1 168.6
N2 -0.243 0.528 0.639 24.9 14.8 24.9
C3 -0.172 -0.105 -0.423 43.0 -23.5 17.3
Cl4 1.437 -0.936 -0.951 -31.3 13.9 5.0
C5 -1.316 -0.449 -1.271 178.4 -52.8 -93.2
F6 -0.856 -0.076 -2.603 -18.7 -11.6 22.3
H7 1.247 -0.458 1.965 -17.5 72.5 -30.6
H8 1.727 0.977 1.035 142.8 65.7 -87.1
H9 0.624 1.292 2.533 26.9 -26.4 -70.5
H10 -1.482 -1.471 -1.311 -12.0 -42.3 2.1
H11 -2.045 0.105 -1.114 -155.0 107.6 41.2

Bond to hydrogen, length, relaxed length, force on H away from its neighbour:
C1–H7 1.276 1.090 -80.6
C1–H8 0.938 1.090 179.2
C1–H9 1.228 1.084 -78.8
C5–H10 1.036 1.089 43.6
C5–H11 0.929 1.087 192.8

# CO[C@@](O)(CCc1ccccc1)c1ccco1

Energy above the relaxed shape: 250.2 kcal/mol

atom x y z Fx Fy Fz
C1 2.010 -1.935 0.148 47.1 37.6 204.9
O2 1.488 -0.808 -0.297 -13.6 52.7 -23.5
C3 0.130 -0.828 -0.296 -32.5 -13.2 -217.1
O4 -0.653 -0.662 0.690 -22.1 68.2 132.7
C5 -0.142 0.473 -1.530 -156.2 19.3 239.4
C6 0.454 1.810 -1.086 134.7 -155.1 -6.9
C7 0.308 2.303 0.194 -76.1 57.2 217.0
C8 1.177 2.057 1.360 -93.2 47.7 -66.4
C9 0.858 2.534 2.617 -143.9 67.3 -66.0
C10 -0.435 3.301 2.828 64.6 -58.4 -4.9
C11 -1.434 3.376 1.817 -35.7 66.0 234.9
C12 -1.047 2.959 0.709 86.0 -99.0 -241.6
C13 -0.465 -2.234 -0.908 43.4 54.4 -67.1
C14 -1.557 -3.011 -0.644 104.7 57.8 -36.5
C15 -1.464 -3.868 -1.697 -91.6 -166.5 -33.1
C16 -0.598 -3.743 -2.698 -67.7 223.2 371.6
O17 0.081 -2.578 -2.204 9.8 17.3 21.1
H18 3.066 -1.716 0.417 -11.7 -18.3 -16.5
H19 1.496 -2.054 1.338 35.0 -3.9 -60.5
H20 1.762 -2.811 -0.233 -16.5 -84.5 -62.1
H21 -0.473 0.272 1.036 -14.0 -37.0 -5.4
H22 -1.507 0.649 -1.367 91.7 -18.8 -24.4
H23 0.150 0.068 -2.334 45.1 -55.2 -147.7
H24 0.177 2.373 -1.792 -49.6 117.4 -118.5
H25 1.608 1.598 -1.336 -45.7 18.4 18.8
H26 2.017 1.647 1.005 82.4 -42.5 -2.0
H27 1.422 2.542 3.421 70.2 -10.5 80.4
H28 -0.648 3.619 3.833 2.2 3.7 4.5
H29 -2.457 3.735 2.302 45.0 -15.6 -50.5
H30 -1.745 2.927 -0.082 -19.9 3.7 -25.0
H31 -2.023 -2.829 0.227 -51.4 -9.1 58.2
H32 -1.940 -4.852 -1.658 -18.9 8.8 -2.6
H33 -0.348 -4.053 -3.460 98.2 -133.2 -305.0

Bond to hydrogen, length, relaxed length, force on H away from its neighbour:
C1–H18 1.112 1.086 -18.7
C1–H19 1.302 1.089 -68.8
C1–H20 0.987 1.091 103.1
O4–H21 1.012 0.963 -38.5
C5–H22 1.386 1.092 -95.6
C5–H23 0.946 1.090 163.0
C6–H24 0.945 1.092 173.1
C6–H25 1.200 1.087 -51.1
C8–H26 1.000 1.081 87.4
C9–H27 0.982 1.081 106.0
C10–H28 1.075 1.081 4.9
C11–H29 1.188 1.080 -64.1
C12–H30 1.055 1.083 31.8
C14–H31 1.004 1.074 72.7
C15–H32 1.094 1.076 0.2
C16–H33 0.860 1.074 346.9

# CP(C)CC(O)(O)CCl

Energy above the relaxed shape: 14.0 kcal/mol

atom x y z Fx Fy Fz
C1 1.657 -1.593 -0.621 0.0 0.1 -0.2
P2 0.731 -1.011 0.847 -0.5 -0.6 0.3
C3 2.112 -0.298 1.820 0.6 0.0 0.4
C4 0.007 0.567 0.205 1.9 -0.7 -1.1
C5 -1.389 0.353 -0.368 -7.3 -2.8 -5.1
O6 -2.269 -0.149 0.599 -0.2 1.1 1.4
O7 -1.249 -0.541 -1.443 -96.8 -13.4 -47.4
C8 -1.968 1.683 -0.828 0.5 0.2 0.5
Cl9 -3.512 1.458 -1.689 -0.2 -0.3 0.0
H10 2.300 -0.810 -1.025 0.1 0.1 -0.1
H11 0.952 -1.907 -1.386 -0.1 0.1 0.0
H12 2.274 -2.446 -0.338 0.0 -0.2 0.0
H13 1.722 0.211 2.700 -0.1 -0.1 -0.2
H14 2.764 -1.103 2.159 -0.3 0.2 -0.2
H15 2.704 0.406 1.233 -0.1 0.1 -0.1
H16 0.662 1.013 -0.547 -0.1 0.0 0.1
H17 -0.075 1.253 1.049 -0.3 0.3 0.1
H18 -1.856 -0.937 0.972 0.1 -0.4 -0.2
H19 -2.296 -0.652 -1.921 103.3 15.5 51.4
H20 -2.162 2.323 0.026 -0.4 0.4 0.0
H21 -1.285 2.162 -1.523 -0.1 0.1 0.0

Bond to hydrogen, length, relaxed length, force on H away from its neighbour:
C1–H10 1.091 1.091 0.2
C1–H11 1.087 1.087 0.0
C1–H12 1.090 1.090 0.2
C3–H13 1.089 1.089 -0.2
C3–H14 1.090 1.090 -0.4
C3–H15 1.091 1.091 0.1
C4–H16 1.092 1.092 -0.1
C4–H17 1.091 1.091 0.3
O6–H18 0.965 0.965 0.3
O7–H19 1.156 0.963 -116.3
C8–H20 1.085 1.085 0.3
C8–H21 1.086 1.086 0.0

# C#CC/C(CCC=C)=N/O

Energy above the relaxed shape: 22.7 kcal/mol

atom x y z Fx Fy Fz
C1 -0.032 -3.391 1.570 0.1 0.0 0.0
C2 -0.355 -2.233 1.496 -0.4 0.0 0.2
C3 -0.742 -0.827 1.381 -10.2 -1.6 7.3
C4 -0.931 -0.408 -0.054 -3.8 10.1 47.5
C5 0.279 -0.454 -0.839 -67.2 -43.3 -158.9
C6 0.896 0.821 -1.272 22.1 26.2 19.6
C7 1.553 1.361 -0.041 8.3 18.9 -1.0
C8 1.179 2.479 0.581 1.0 -0.5 1.3
N9 -2.087 0.063 -0.331 2.1 -6.0 -9.2
O10 -2.169 0.454 -1.680 2.0 3.4 0.9
H11 0.242 -4.414 1.647 0.1 0.1 -0.1
H12 0.037 -0.204 1.827 -0.3 0.2 -0.8
H13 -1.669 -0.644 1.924 0.0 -1.3 1.8
H14 -0.187 -0.905 -1.973 25.0 22.5 63.9
H15 0.918 -1.255 -0.644 28.2 -19.4 25.4
H16 1.648 0.674 -2.050 -2.8 -5.0 1.1
H17 0.166 1.536 -1.649 -2.7 -3.4 0.8
H18 2.374 0.778 0.366 -0.4 -0.5 -0.4
H19 1.680 2.823 1.474 -1.0 -0.4 0.9
H20 0.361 3.079 0.204 0.4 0.3 -0.3
H21 -3.082 0.740 -1.748 -0.6 -0.3 0.0

Bond to hydrogen, length, relaxed length, force on H away from its neighbour:
C1–H11 1.062 1.062 -0.1
C3–H12 1.093 1.093 -0.4
C3–H13 1.090 1.090 0.7
C5–H14 1.306 1.089 -72.2
C5–H15 1.043 1.090 36.9
C6–H16 1.092 1.092 -2.0
C6–H17 1.089 1.089 -0.7
C7–H18 1.086 1.086 -0.2
C8–H19 1.080 1.080 0.2
C8–H20 1.082 1.082 0.0
O10–H21 0.959 0.959 0.5

# C=CC[C@@H](C=C)S/C=C\B(O)O

Energy above the relaxed shape: 8.8 kcal/mol

atom x y z Fx Fy Fz
C1 -0.053 -2.959 -3.130 0.9 -1.7 3.0
C2 0.342 -1.845 -2.515 7.2 -129.9 71.4
C3 0.856 -1.815 -1.108 -0.4 -2.9 0.7
C4 -0.016 -0.987 -0.156 0.5 0.2 0.0
C5 0.414 -1.131 1.265 -0.8 -0.3 0.7
C6 -0.409 -1.467 2.257 0.9 0.4 -0.5
S7 0.091 0.768 -0.667 -0.1 -0.4 -0.3
C8 -1.190 1.445 0.327 0.1 1.2 0.5
C9 -1.112 2.611 0.987 0.6 -1.1 -0.6
B10 0.143 3.527 1.174 -0.3 0.4 -0.1
O11 -0.065 4.722 1.795 -0.2 -0.5 -0.2
O12 1.410 3.204 0.795 -0.1 -0.5 -0.2
H13 -0.423 -2.939 -4.144 -0.2 0.2 -0.6
H14 -0.010 -3.920 -2.633 -0.3 -0.2 -0.5
H15 0.292 -1.012 -2.975 -7.8 134.1 -74.1
H16 0.903 -2.832 -0.714 0.2 0.4 0.3
H17 1.873 -1.413 -1.083 0.3 0.2 0.1
H18 -1.061 -1.284 -0.267 -0.2 -0.1 0.1
H19 1.461 -0.929 1.466 0.2 0.0 0.0
H20 -1.457 -1.659 2.075 -0.2 -0.2 0.0
H21 -0.055 -1.553 3.274 -0.2 -0.1 -0.2
H22 -2.107 0.865 0.314 -0.2 -0.1 0.0
H23 -2.027 2.934 1.471 -0.2 0.1 0.1
H24 0.753 5.215 1.883 0.3 0.2 0.1
H25 1.455 2.337 0.374 -0.1 0.5 0.3

Bond to hydrogen, length, relaxed length, force on H away from its neighbour:
C1–H13 1.080 1.080 0.6
C1–H14 1.083 1.083 -0.1
C2–H15 0.953 1.082 153.4
C3–H16 1.092 1.092 -0.3
C3–H17 1.094 1.094 0.4
C4–H18 1.092 1.092 0.2
C5–H19 1.085 1.085 0.2
C6–H20 1.081 1.081 0.2
C6–H21 1.080 1.080 -0.2
C8–H22 1.085 1.085 0.2
C9–H23 1.084 1.084 0.2
O11–H24 0.959 0.959 0.4
O12–H25 0.965 0.965 -0.6